**Reaction enthalpies from bond strengths (calculated, isolated molecules, 298.15 K, bond dissociation enthalpies in kJ/mol, machine-learned potential, ±2 kJ/mol)**

COc1cnccc1N + ammonia, N → COc1c(N)ccnc1N + hydrogen, [H][H]: ΔH 25 kJ/mol
  broken: C-H in COc1cnccc1N 442, N-H in ammonia, N 449
  formed: C-N in COc1c(N)ccnc1N 431, H-H in hydrogen, [H][H] 435